Conformers (calculated, isolated molecules, atoms numbered as in the SMILES, hydrogens last, ±0.004 eV)

C[C@H](C=O)/C=C\CC#N:

conformer: shape | ΔE (eV)
1: C1-C2-C3-O4 133°; C1-C2-C5-C6 -163°; C5-C6-C7-C8 120° | 0.000
2: C1-C2-C3-O4 -123°; C1-C2-C5-C6 178°; C5-C6-C7-C8 37° | 0.007
3: C1-C2-C3-O4 -4°; C1-C2-C5-C6 -134°; C5-C6-C7-C8 -111° | 0.012
4: C1-C2-C3-O4 -5°; C1-C2-C5-C6 -135°; C5-C6-C7-C8 123° | 0.014
5: C1-C2-C3-O4 -119°; C1-C2-C5-C6 -92°; C5-C6-C7-C8 87° | 0.023

C[C@H](C=O)/C=C/CC(=O)O:

1: C1-C2-C3-O4 -5°; C1-C2-C5-C6 -128°; C5-C6-C7-C8 -128°; C6-C7-C8-O9 -9°; C7-C8-O10-H20 179° | 0.000
2: C1-C2-C3-O4 1°; C1-C2-C5-C6 2°; C5-C6-C7-C8 128°; C6-C7-C8-O9 7°; C7-C8-O10-H20 -179° | 0.026
3: C1-C2-C3-O4 129°; C1-C2-C5-C6 10°; C5-C6-C7-C8 -129°; C6-C7-C8-O9 -10°; C7-C8-O10-H20 179° | 0.026
4: C1-C2-C3-O4 -115°; C1-C2-C5-C6 -111°; C5-C6-C7-C8 129°; C6-C7-C8-O9 13°; C7-C8-O10-H20 -179° | 0.040

C[C@H](C=O)/C=C\CC(=O)O:

1: C1-C2-C3-O4 -5°; C1-C2-C5-C6 -125°; C5-C6-C7-C8 -80°; C6-C7-C8-O9 33°; C7-C8-O10-H20 -177° | 0.000
2: C1-C2-C3-O4 -4°; C1-C2-C5-C6 -131°; C5-C6-C7-C8 -101°; C6-C7-C8-O9 -95°; C7-C8-O10-H20 -178° | 0.013
3: C1-C2-C3-O4 -5°; C1-C2-C5-C6 -136°; C5-C6-C7-C8 139°; C6-C7-C8-O9 9°; C7-C8-O10-H20 -179° | 0.020
4: C1-C2-C3-O4 -152°; C1-C2-C5-C6 -156°; C5-C6-C7-C8 -122°; C6-C7-C8-O9 -117°; C7-C8-O10-H20 1°; hydrogen bond O10-H···O4 1.85 Å | 0.021
5: C1-C2-C3-O4 -3°; C1-C2-C5-C6 -135°; C5-C6-C7-C8 -115°; C6-C7-C8-O9 5°; C7-C8-O10-H20 -180° | 0.031

C[C@H](C=O)/C=C/Cc1ccccc1:

1: C1-C2-C3-O4 -3°; C1-C2-C5-C6 -125°; C5-C6-C7-C8 3°; C6-C7-C8-C9 -88° | 0.000
2: C1-C2-C3-O4 -3°; C1-C2-C5-C6 -132°; C5-C6-C7-C8 117°; C6-C7-C8-C9 116° | 0.001
3: C1-C2-C3-O4 -4°; C1-C2-C5-C6 -131°; C5-C6-C7-C8 -121°; C6-C7-C8-C9 -120° | 0.004
4: C1-C2-C3-O4 115°; C1-C2-C5-C6 -126°; C5-C6-C7-C8 2°; C6-C7-C8-C9 -92° | 0.028
5: C1-C2-C3-O4 128°; C1-C2-C5-C6 8°; C5-C6-C7-C8 -1°; C6-C7-C8-C9 -88° | 0.037

C[C@H](C=O)/C=C/c1ccccc1:

1: C1-C2-C3-O4 -6°; C1-C2-C5-C6 -130°; C5-C6-C7-C8 -168° | 0.000
2: C1-C2-C3-O4 128°; C1-C2-C5-C6 10°; C5-C6-C7-C8 163° | 0.034
3: C1-C2-C3-O4 2°; C1-C2-C5-C6 4°; C5-C6-C7-C8 19° | 0.034
4: C1-C2-C3-O4 112°; C1-C2-C5-C6 -125°; C5-C6-C7-C8 -13° | 0.041
5: C1-C2-C3-O4 -116°; C1-C2-C5-C6 -111°; C5-C6-C7-C8 -164° | 0.042

C/C=C/[C@H](C=O)C(C)(C)C:

1: C2-C3-C4-C5 -115°; C3-C4-C5-O6 128°; C3-C4-C7-C8 60° | 0.000
2: C2-C3-C4-C5 -111°; C3-C4-C5-O6 -114°; C3-C4-C7-C8 179° | 0.007
3: C2-C3-C4-C5 33°; C3-C4-C5-O6 -121°; C3-C4-C7-C8 -174° | 0.027
4: C2-C3-C4-C5 43°; C3-C4-C5-O6 137°; C3-C4-C7-C8 68° | 0.074
5: C2-C3-C4-C5 125°; C3-C4-C5-O6 -18°; C3-C4-C7-C8 63° | 0.233